Computed bond dissociation enthalpy by substituent (isolated molecules, 298.15 K, ±0.5 kcal/mol)

substituent	molecule	product	bond dissociation enthalpy (kcal/mol)
methoxymethyl	COCC1=CC(Br)C1	COCC1=[C]C(Br)C1 + [H]	113.7
4-aminophenyl	Nc1ccc(C2=CC(Br)C2)cc1	Nc1ccc(C2=[C]C(Br)C2)cc1 + [H]	113.8
H	BrC1C=CC1	BrC1[C]=CC1 + [H]	113.8
4-pyridyl	BrC1C=C(c2ccncc2)C1	BrC1[C]=C(c2ccncc2)C1 + [H]	113.9
methylthio	CSC1=CC(Br)C1	CSC1=[C]C(Br)C1 + [H]	115.0
mercapto	SC1=CC(Br)C1	SC1=[C]C(Br)C1 + [H]	115.1